Distorted molecules, calculated positions (Å) and forces (kcal/mol/Å, ±0.2). Atoms in the order of the SMILES, hydrogens last

CC(=O)OCN(C)C(=O)CF

Energy above the relaxed shape: 32.4 kcal/mol

atom x y z Fx Fy Fz
C1 -1.933 1.505 2.036 -0.8 -15.2 -0.1
C2 -1.454 0.572 0.966 -7.1 -157.0 -14.1
O3 -1.593 -0.866 0.979 19.3 204.5 -2.3
O4 -0.858 1.251 -0.036 -16.6 -26.3 25.6
C5 -0.308 0.447 -1.099 7.4 -7.2 -7.4
N6 0.980 -0.059 -0.753 -3.1 5.0 -0.9
C7 1.998 0.929 -0.433 -0.2 -0.1 0.1
C8 1.237 -1.361 -0.421 -0.7 -4.4 1.4
O9 2.248 -1.687 0.172 -0.2 1.6 -0.5
C10 0.251 -2.437 -0.840 0.1 -2.4 0.8
F11 -0.238 -2.235 -2.125 0.0 0.8 -0.9
H12 -2.545 2.289 1.597 -0.3 -0.7 -1.9
H13 -1.073 1.980 2.506 0.9 -1.1 -0.7
H14 -2.496 0.948 2.775 0.0 0.5 0.2
H15 -0.224 1.147 -1.926 0.1 1.0 0.5
H16 -0.988 -0.357 -1.344 -1.0 0.3 1.5
H17 1.889 1.306 0.583 0.3 -0.3 0.0
H18 1.904 1.759 -1.131 0.1 0.3 -0.1
H19 2.976 0.469 -0.529 -0.1 0.0 0.1
H20 -0.591 -2.461 -0.152 1.3 0.7 -0.6
H21 0.793 -3.377 -0.823 0.4 0.2 -0.7

CC(=O)O/C=C/C=C/C(C)C

Energy above the relaxed shape: 152.4 kcal/mol

atom x y z Fx Fy Fz
C1 0.658 2.978 -4.687 11.2 28.2 -34.4
C2 0.794 2.883 -3.054 58.4 22.3 -153.7
O3 1.541 3.706 -2.486 -77.7 -83.7 -4.1
O4 0.276 1.534 -2.896 50.1 102.5 113.9
C5 0.464 1.498 -1.474 -87.0 -181.4 88.0
C6 -0.138 0.292 -0.779 42.7 49.9 -101.1
C7 -0.055 -0.097 0.640 -55.8 -33.4 -140.8
C8 -0.672 -1.251 0.940 121.3 186.5 255.4
C9 -0.465 -1.517 2.560 94.4 -74.1 -59.0
C10 0.512 -2.863 2.747 3.7 36.5 -126.2
C11 -1.741 -1.765 3.181 -36.3 77.8 13.8
H12 1.198 2.115 -5.301 -34.7 26.2 44.7
H13 1.333 3.855 -5.064 -39.2 -24.4 21.6
H14 -0.466 3.098 -5.091 61.0 -7.0 24.9
H15 0.908 2.198 -0.781 6.3 18.0 -25.9
H16 -0.552 -0.497 -1.503 9.6 30.6 23.9
H17 0.409 0.687 1.054 32.5 45.5 79.0
H18 -0.916 -1.954 0.402 -65.9 -153.6 -129.5
H19 0.252 -0.959 3.185 -20.5 36.7 -25.3
H20 0.513 -2.928 3.731 2.1 -27.5 104.5
H21 0.085 -3.700 2.197 -3.0 -6.5 10.3
H22 1.613 -2.796 2.382 -44.4 11.0 10.4
H23 -1.704 -1.786 4.270 -2.0 -15.8 -1.7
H24 -2.153 -2.593 2.668 -27.1 -19.3 1.9
H25 -2.286 -0.762 2.947 0.3 -45.1 9.3

NCOC(=O)OCC(F)(F)F

Energy above the relaxed shape: 33.8 kcal/mol

atom x y z Fx Fy Fz
N1 -0.230 -1.649 3.319 11.1 132.8 -9.5
C2 0.471 -0.715 2.292 -63.9 13.1 100.1
O3 -0.135 -0.875 1.041 -12.3 -27.8 5.4
C4 0.391 -0.158 0.099 79.8 79.6 48.2
O5 1.300 0.658 0.260 -17.4 -26.5 -1.6
O6 -0.216 -0.362 -0.982 -46.4 -0.6 -130.0
C7 0.200 0.421 -2.198 118.4 -119.6 35.2
C8 -0.685 1.422 -2.512 -82.9 124.0 11.0
F9 -0.244 2.232 -3.507 -3.4 -23.5 9.1
F10 -1.902 1.003 -2.800 -8.5 -10.7 -17.7
F11 -0.867 2.225 -1.428 6.7 0.7 -6.4
H12 -1.229 -1.409 3.445 25.7 0.7 -9.2
H13 -0.174 -2.550 3.083 9.7 -95.3 -29.8
H14 1.538 -0.831 2.287 6.4 -11.4 -4.2
H15 0.238 0.338 2.714 11.6 -37.3 -21.9
H16 1.239 0.811 -2.034 -26.9 -2.9 2.7
H17 0.289 -0.289 -3.049 -7.7 4.8 18.3

O=C[C@H](Br)CCC(=O)O

Energy above the relaxed shape: 3.4 kcal/mol

atom x y z Fx Fy Fz
O1 2.123 -1.346 -0.666 -0.9 6.6 4.8
C2 1.486 -0.735 -1.485 -12.3 -3.1 -10.3
C3 0.595 0.475 -1.206 18.2 -6.6 16.4
Br4 1.399 1.865 -2.295 0.6 4.7 -2.5
C5 0.568 0.876 0.257 15.4 5.4 4.7
C6 -0.116 -0.138 1.146 -7.9 -15.3 -16.0
C7 -1.573 -0.242 0.886 -60.7 6.0 -32.3
O8 -2.204 0.335 -0.003 30.4 -13.4 27.0
O9 -2.254 -1.080 1.717 51.2 4.5 10.1
H10 1.484 -1.046 -2.544 1.7 1.6 0.3
H11 -0.400 0.336 -1.592 -6.7 -2.8 -5.5
H12 0.090 1.849 0.376 -0.8 -2.3 -3.4
H13 1.597 0.975 0.639 -6.2 0.4 -8.1
H14 0.314 -1.143 1.067 0.3 4.9 -0.7
H15 -0.022 0.150 2.160 5.5 6.2 26.8
H16 -3.156 -1.058 1.453 -27.8 3.0 -11.3